**Calculated bond strengths (gas phase, 298.15 K, some bonds left out, from a machine-learned potential, ±1.9 kJ/mol)**

**O=CC=COO**

bond	radicals formed	bond dissociation enthalpy (kJ/mol)
C-H	O=C[C]=COO + [H]	475.5
C-C	[CH]=O + [CH]=COO	423.8
O-H	[O]OC=CC=O + [H]	376.6
C-H	O=[C]C=COO + [H]	374.8
C-O	[CH]=CC=O + [O]O	357.1
O-O	[O]C=CC=O + [OH]	99.0

**C[Si](C)(C)C(O)CS**

bond	radicals formed	bond dissociation enthalpy (kJ/mol)
C-H	[CH2][Si](C)(C)C(O)CS + [H]	424.5
O-H	C[Si](C)(C)C([O])CS + [H]	400.6
C-Si	[CH3] + C[Si](C)C(O)CS	389.2
C-H	C[Si](C)(C)C(O)[CH]S + [H]	388.5
C-O	C[Si](C)(C)[CH]CS + [OH]	381.4
C-H	C[Si](C)(C)[C](O)CS + [H]	368.2
S-H	C[Si](C)(C)C(O)C[S] + [H]	365.3
C-Si	C[Si](C)C + O[CH]CS	343.1
C-C	C[Si](C)(C)[CH]O + [CH2]S	322.4
C-S	[CH2]C(O)[Si](C)(C)C + [SH]	311.2

**O=C1CC1CCl**

bond	radicals formed	bond dissociation enthalpy (kJ/mol)
C-H	O=C1C[C]1CCl + [H]	415.2
C-H	O=C1CC1[CH]Cl + [H]	399.3
C-Cl	[CH2]C1CC1=O + [Cl]	338.7

**CC(=O)NCC1CO1**

bond	radicals formed	bond dissociation enthalpy (kJ/mol)
N-H	CC(=O)[N]CC1CO1 + [H]	456.1
C-H	CC(=O)NCC1[CH]O1 + [H]	435.5
C-H	CC(=O)NC[C]1CO1 + [H]	432.8
C-H	[CH2]C(=O)NCC1CO1 + [H]	411.9
C-N	C[C]=O + [NH]CC1CO1	407.4
C-N	CC([NH])=O + [CH2]C1CO1	394.1
C-H	CC(=O)N[CH]C1CO1 + [H]	379.7
C-C	[CH2]NC(C)=O + [CH]1CO1	379.2
C-C	[CH3] + O=[C]NCC1CO1	370.9

**FC(F)(F)C1CCN=N1**

bond	radicals formed	bond dissociation enthalpy (kJ/mol)
C-F	[F] + F[C](F)C1CCN=N1	527.8
C-H	FC(F)(F)C1[CH]CN=N1 + [H]	415.3
C-H	FC(F)(F)[C]1CCN=N1 + [H]	371.6
C-H	FC(F)(F)C1C[CH]N=N1 + [H]	360.5
C-C	F[C](F)F + [CH]1CCN=N1	350.1

**Sn1ccnn1**

bond	radicals formed	bond dissociation enthalpy (kJ/mol)
C-H	Sn1[c]cnn1 + [H]	509.3
C-H	Sn1c[c]nn1 + [H]	500.0
S-H	[S]n1ccnn1 + [H]	328.9
N-S	[SH] + C1=CN=N[N]1	288.8

**COC(=O)OCC(N)=O**

bond	radicals formed	bond dissociation enthalpy (kJ/mol)
N-H	COC(=O)OCC([NH])=O + [H]	477.5
C-O	C[O] + NC(=O)CO[C]=O	432.8
C-H	[CH2]OC(=O)OCC(N)=O + [H]	422.0
C-N	COC(=O)OC[C]=O + [NH2]	421.3
C-O	CO[C]=O + NC(=O)C[O]	421.2
C-H	COC(=O)O[CH]C(N)=O + [H]	390.2
C-O	[CH3] + NC(=O)COC([O])=O	372.9
C-C	[CH2]OC(=O)OC + N[C]=O	362.1
C-O	COC([O])=O + [CH2]C(N)=O	357.9

**COC1CCCC1OC**

bond	radicals formed	bond dissociation enthalpy (kJ/mol)
C-H	COC1[CH]CCC1OC + [H]	409.8
C-H	COC1C[CH]CC1OC + [H]	407.5
C-H	[CH2]OC1CCCC1OC + [H]	399.7
C-H	CO[C]1CCCC1OC + [H]	395.2
C-O	C[O] + COC1[CH]CCC1	355.5
C-O	[CH3] + COC1CCCC1[O]	339.4